# Reaction enthalpies from bond strengths, calculated (gas phase, 298.15 K, bond dissociation enthalpies in kJ/mol, from a machine-learned potential, ±2 kJ/mol)

CCN1CCC(C2CC2)CC1=O + F (hydrogen fluoride) -> CCF + O=C1CC(C2CC2)CCN1: ΔH 34 kJ/mol
  broken: C-N in CCN1CCC(C2CC2)CC1=O 387, F-H in F (hydrogen fluoride) 570
  formed: C-F in CCF 473, N-H in O=C1CC(C2CC2)CCN1 450

FC(F)(F)CC(Cl)CCBr + CCl (chloromethane) -> CCCBr + FC(F)(F)CC(Cl)Cl: ΔH 20 kJ/mol
  broken: C-C in FC(F)(F)CC(Cl)CCBr 359, C-Cl in CCl (chloromethane) 350
  formed: C-C in CCCBr 367, C-Cl in FC(F)(F)CC(Cl)Cl 322

[N-]=[N+]=NC=CCN + N (ammonia) -> NN (hydrazine) + CC=CN=[N+]=[N-]: ΔH 104 kJ/mol
  broken: N-C in [N-]=[N+]=NC=CCN 283, N-H in N (ammonia) 449
  formed: N-N in NN (hydrazine) 274, C-H in CC=CN=[N+]=[N-] 354